Reaction energies, calculated (gas phase, 298.15 K, machine-learned potential, ±3 kJ/mol)

reaction	type	heat of reaction (kJ/mol)	Gibbs energy of reaction (kJ/mol)
CN(C)C=CCF + chlorine, ClCl -> CN(C)C=CC(F)Cl + hydrogen chloride, Cl	chlorination of a saturated carbon	-132	-130
CN(C)C=CCF + bromine, BrBr -> CN(C)C(Br)C(Br)CF	addition of bromine to the C=C bond	-114	-65
CN(C)C=CCF + chlorine, ClCl -> CN(C=CCF)CCl + hydrogen chloride, Cl	chlorination of a saturated carbon	-138	-136
CN(C)C=CCF + hydrogen chloride, Cl -> CN(C)CC(Cl)CF	addition of hydrogen chloride to the C=C bond	-37	10
CN(C)C=CCF + water, O -> CN(C)C(O)CCF	addition of water to the C=C bond	-41	9
CN(C)C=CCF + water, O -> CN(C)CC(O)CF	addition of water to the C=C bond	-28	21
CN(C)C=CCF + 1,3-butadiene, C=CC=C -> CN(C)C1CC=CCC1CF	Diels-Alder reaction with 1,3-butadiene	-141	-76
CN(C)C=CCF + hydrogen bromide, Br -> CN(C)C(Br)CCF	addition of hydrogen bromide to the C=C bond	-80	-34
CN(C)C=CN(C)CCCO + hydrogen chloride, Cl -> CN(CCCO)CC(Cl)N(C)C	addition of hydrogen chloride to the C=C bond	-62	-16
CN(C)C=CN(C)CCCO -> CN(C)C=CN(C)CCC=O + hydrogen, [H][H]	loss of hydrogen from the alcohol	86	46
CN(C)C=CN(C)CCCO + water, O -> CN(C)CC(O)N(C)CCCO	addition of water to the C=C bond	-39	10
CN(C)C=CN(C)CCCO + bromine, BrBr -> CN(C)C(Br)C(Br)N(C)CCCO	addition of bromine to the C=C bond	-143	-96
CN(C)C=CN(C)CCCO + hydrogen bromide, Br -> CN(C)CC(Br)N(C)CCCO	addition of hydrogen bromide to the C=C bond	-85	-39
CN(C)C=CN(C)CCCO + hydrogen bromide, Br -> CN(CCCO)CC(Br)N(C)C	addition of hydrogen bromide to the C=C bond	-63	-21
CN(C)C=CN(C)CCCO + methane, C -> 1-propanol, CCCO + CN(C)C=CN(C)C	exchange of groups with methane	27	15
CN(C)C=CN(C)CCCO + hydrogen chloride, Cl -> CN(C)CC(Cl)N(C)CCCO	addition of hydrogen chloride to the C=C bond	-48	-8
CN(C)C=COC(F)(F)F + water, O -> CN(C)CC(O)OC(F)(F)F	addition of water to the C=C bond	-67	-17
CN(C)C=COC(F)(F)F + 1,3-butadiene, C=CC=C -> CN(C)C1CC=CCC1OC(F)(F)F	Diels-Alder reaction with 1,3-butadiene	-158	-93
CN(C)C=COC(F)(F)F + bromine, BrBr -> CN(C)C(Br)C(Br)OC(F)(F)F	addition of bromine to the C=C bond	-116	-65
CN(C)C=COC(F)(F)F + hydrogen bromide, Br -> CN(C)C(Br)COC(F)(F)F	addition of hydrogen bromide to the C=C bond	-84	-38
CN(C)C=COC(F)(F)F + water, O -> CN(C)C(O)COC(F)(F)F	addition of water to the C=C bond	-50	-2
CN(C)C=COC(F)(F)F + hydrogen bromide, Br -> CN(C)CC(Br)OC(F)(F)F	addition of hydrogen bromide to the C=C bond	-51	-4
CN(C)C=COC(F)(F)F + hydrogen, [H][H] -> CN(C)CCOC(F)(F)F	hydrogenation of the C=C bond	-109	-73
CN(C)C=COC(F)(F)F + chlorine, ClCl -> CN(C=COC(F)(F)F)CCl + hydrogen chloride, Cl	chlorination of a saturated carbon	-136	-133
CN(C)C=CP(C)C + hydrogen bromide, Br -> CN(C)CC(Br)P(C)C	addition of hydrogen bromide to the C=C bond	-38	10
CN(C)C=CP(C)C + 1,3-butadiene, C=CC=C -> CN(C)C1CC=CCC1P(C)C	Diels-Alder reaction with 1,3-butadiene	-125	-58
CN(C)C=CP(C)C + chlorine, ClCl -> CN(C)C=CP(C)CCl + hydrogen chloride, Cl	chlorination of a saturated carbon	-117	-115
CN(C)C=CP(C)C + water, O -> CN(C)C(O)CP(C)C	addition of water to the C=C bond	-30	23
CN(C)C=CP(C)C + hydrogen chloride, Cl -> CN(C)CC(Cl)P(C)C	addition of hydrogen chloride to the C=C bond	-24	25
CN(C)C=CP(C)C + hydrogen, [H][H] -> CN(C)CCP(C)C	hydrogenation of the C=C bond	-89	-49
CN(C)C=CP(C)C + bromine, BrBr -> CN(C)C(Br)C(Br)P(C)C	addition of bromine to the C=C bond	-103	-51
CN(C)C=CP(C)C + chlorine, ClCl -> CN(C=CP(C)C)CCl + hydrogen chloride, Cl	chlorination of a saturated carbon	-138	-135
CN(C)C=CS(C)=O + water, O -> CN(C)C(O)CS(C)=O	addition of water to the C=C bond	-43	8
CN(C)C=CS(C)=O + 1,3-butadiene, C=CC=C -> CN(C)C1CC=CCC1S(C)=O	Diels-Alder reaction with 1,3-butadiene	-137	-71
CN(C)C=CS(C)=O + water, O -> CN(C)CC(O)S(C)=O	addition of water to the C=C bond	-29	23
CN(C)C=CS(C)=O + hydrogen bromide, Br -> CN(C)CC(Br)S(C)=O	addition of hydrogen bromide to the C=C bond	-32	14
CN(C)C=CS(C)=O + chlorine, ClCl -> CN(C)C=CS(=O)CCl + hydrogen chloride, Cl	chlorination of a saturated carbon	-108	-106
CN(C)C=CS(C)=O + hydrogen, [H][H] -> CN(C)CCS(C)=O	hydrogenation of the C=C bond	-94	-57
CN(C)C=CS(C)=O + hydrogen chloride, Cl -> CN(C)CC(Cl)S(C)=O	addition of hydrogen chloride to the C=C bond	-25	22
CN(C)C=CS(C)=O + chlorine, ClCl -> CN(C=CS(C)=O)CCl + hydrogen chloride, Cl	chlorination of a saturated carbon	-135	-132
CN(C)C=C[N+](=O)[O-] + 3 hydrogen, [H][H] -> CN(C)C=CN + 2 water, O	reduction of the nitro group with hydrogen	-425	-409
CN(C)C=C[N+](=O)[O-] + water, O -> CN(C)C(O)C[N+](=O)[O-]	addition of water to the C=C bond	-25	25
CN(C)C=C[N+](=O)[O-] + water, O -> CN(C)CC(O)[N+](=O)[O-]	addition of water to the C=C bond	-26	25
CN(C)C=C[N+](=O)[O-] + 1,3-butadiene, C=CC=C -> CN(C)C1CC=CCC1[N+](=O)[O-]	Diels-Alder reaction with 1,3-butadiene	-135	-72
CN(C)C=C[N+](=O)[O-] + hydrogen chloride, Cl -> CN(C)CC(Cl)[N+](=O)[O-]	addition of hydrogen chloride to the C=C bond	-7	39
CN(C)C=C[N+](=O)[O-] + hydrogen chloride, Cl -> CN(C)C(Cl)C[N+](=O)[O-]	addition of hydrogen chloride to the C=C bond	-45	1
CN(C)C=C[N+](=O)[O-] + hydrogen bromide, Br -> CN(C)CC(Br)[N+](=O)[O-]	addition of hydrogen bromide to the C=C bond	-15	31
CN(C)C=C[N+](=O)[O-] + hydrogen, [H][H] -> CN(C)CC[N+](=O)[O-]	hydrogenation of the C=C bond	-87	-49
CN(C)C=Cc1ccc(Cl)cc1 + nitric acid, O[N+](=O)[O-] -> CN(C)C=Cc1ccc(Cl)cc1[N+](=O)[O-] + water, O	nitration of the aromatic ring with nitric acid	-114	-108
CN(C)C=Cc1ccc(Cl)cc1 + hydrogen bromide, Br -> CN(C)C(Br)Cc1ccc(Cl)cc1	addition of hydrogen bromide to the C=C bond	-67	-20
CN(C)C=Cc1ccc(Cl)cc1 + bromine, BrBr -> CN(C)C(Br)C(Br)c1ccc(Cl)cc1	addition of bromine to the C=C bond	-109	-60
CN(C)C=Cc1ccc(Cl)cc1 + chlorine, ClCl -> CN(C=Cc1ccc(Cl)cc1)CCl + hydrogen chloride, Cl	chlorination of a saturated carbon	-137	-134
CN(C)C=Cc1ccc(Cl)cc1 + water, O -> CN(C)C(O)Cc1ccc(Cl)cc1	addition of water to the C=C bond	-28	21
CN(C)C=Cc1ccc(Cl)cc1 + water, O -> CN(C)CC(O)c1ccc(Cl)cc1	addition of water to the C=C bond	-20	29
CN(C)C=Cc1ccc(Cl)cc1 + hydrogen chloride, Cl -> CN(C)CC(Cl)c1ccc(Cl)cc1	addition of hydrogen chloride to the C=C bond	-24	22
CN(C)C=Cc1ccc(Cl)cc1 + 1,3-butadiene, C=CC=C -> CN(C)C1CC=CCC1c1ccc(Cl)cc1	Diels-Alder reaction with 1,3-butadiene	-128	-64
CN(C)C=Cc1ccco1 + chlorine, ClCl -> CN(C)C=Cc1ccc(Cl)o1 + hydrogen chloride, Cl	chlorination of the aromatic ring	-113	-111
CN(C)C=Cc1ccco1 + water, O -> CN(C)CC(O)c1ccco1	addition of water to the C=C bond	-9	39
CN(C)C=Cc1ccco1 + methane, C -> C=CN(C)C + 2-methylfuran, Cc1ccco1	exchange of groups with methane	31	22
CN(C)C=Cc1ccco1 + hydrogen bromide, Br -> CN(C)C(Br)Cc1ccco1	addition of hydrogen bromide to the C=C bond	-63	-18
CN(C)C=Cc1ccco1 + hydrogen chloride, Cl -> CN(C)CC(Cl)c1ccco1	addition of hydrogen chloride to the C=C bond	-17	28
CN(C)C=Cc1ccco1 + 1,3-butadiene, C=CC=C -> CN(C)C1CC=CCC1c1ccco1	Diels-Alder reaction with 1,3-butadiene	-125	-59
CN(C)C=Cc1ccco1 + nitric acid, O[N+](=O)[O-] -> CN(C)C=Cc1occc1[N+](=O)[O-] + water, O	nitration of the aromatic ring with nitric acid	-132	-126
CN(C)C=Cc1ccco1 + hydrogen chloride, Cl -> CN(C)C(Cl)Cc1ccco1	addition of hydrogen chloride to the C=C bond	-49	-3